Isomers, calculated (gas phase, 298.15 K, ±1 kJ/mol)

C13H20N2O4S:

isomer: enthalpy above the lowest of these (kJ/mol)
- O=S(=O)(N[C@H]1CC[C@H](CO)[C@H](CO)C1)c1ccccn1: 13
- O=S(=O)(N[C@H]1CC[C@@H](CO)[C@H](CO)C1)c1ccccn1: 12
- O=S(=O)(N[C@H]1CC[C@@H](CO)[C@@H](CO)C1)c1ccccn1: 9
- O=S(=O)(N[C@H]1CC[C@H](CO)[C@@H](CO)C1)c1ccccn1: 0

C7H11ClN6O3S:

- NCN1[C@H](SCc2ncn[nH]2)O[C@H]([N+](=O)[O-])[C@@H]1Cl: 40
- NCN1[C@H](SCc2ncn[nH]2)O[C@@H]([N+](=O)[O-])[C@H]1Cl: 28
- NCN1[C@H](SCc2ncn[nH]2)O[C@@H]([N+](=O)[O-])[C@@H]1Cl: 23
- NCN1[C@H](SCc2ncn[nH]2)O[C@H]([N+](=O)[O-])[C@H]1Cl: 0

C8H15O3P:

- CP(C)[C@H](O)CC(=O)C[C@@H]1CO1: 0
- CP(C)[C@H](O)CC(=O)C[C@H]1CO1: 0

C7H13NO2:

- CC(=O)N[C@H]1C[C@H]1CCO: 13
- CC(=O)N[C@H]1C[C@@H]1CCO: 0